# Interaction energies, computed (gas phase, molecules kept rigid in the shapes that they have in contact, zero with the same shapes far apart, from a machine-learned potential, ±0.4 kJ/mol)

## C[C@@H](Br)CO and O=c1cccc[nH]1 (2-pyridone), H···O

distance (Å): energy (kJ/mol)
- 1.37: -14.6
- 1.57: -39.3
- 1.77: -44.4
- 1.97: -41.7
- 2.17: -36.3
- 2.47: -27.7
- 2.77: -20.7
- 3.27: -12.6
- 3.77: -7.9
- 4.77: -3.5
- 5.77: -1.7
- 7.77: -0.6

## O=C[C@@H]1CO1 and CC(N)=O (acetamide), C···O

- 2.51: -23.1
- 2.71: -35.1
- 2.91: -37.9
- 3.11: -36.2
- 3.31: -32.5
- 3.61: -26.3
- 3.91: -20.7
- 4.41: -13.9
- 4.91: -9.5
- 5.91: -4.8
- 6.91: -2.7
- 8.91: -1.2

## C1CCOC1 (tetrahydrofuran) and CP (methylphosphine), C···P

- 3.78: -5.9
- 3.98: -11.8
- 4.18: -13.2
- 4.38: -12.4
- 4.58: -10.9
- 4.88: -8.3
- 5.18: -6.1
- 5.68: -3.6
- 6.18: -2.2
- 7.18: -0.9
- 8.18: -0.5
- 10.18: -0.2

## F[C@@H]1C[C@@H]1Br and c1cnc[nH]1, Br···N

- 3.26: -17.0
- 3.46: -23.2
- 3.66: -24.7
- 3.86: -23.7
- 4.06: -21.7
- 4.36: -18.1
- 4.66: -14.6
- 5.16: -10.0
- 5.66: -6.9
- 6.66: -3.5
- 7.66: -2.0
- 9.66: -0.8